# Bond dissociation enthalpy by substituent, computed (gas phase, 298.15 K, ±2 kJ/mol)

substituent: molecule | product | bond dissociation enthalpy (kJ/mol)
- cyclopropyl: O=C(O)CC(O)CC1CC1 | O=C(O)C[CH]CC1CC1 + [OH] | 411
- phenyl: O=C(O)CC(O)Cc1ccccc1 | O=C(O)C[CH]Cc1ccccc1 + [OH] | 411
- ethynyl: C#CCC(O)CC(=O)O | C#CC[CH]CC(=O)O + [OH] | 415
- formyl: O=CCC(O)CC(=O)O | O=CC[CH]CC(=O)O + [OH] | 409
- dimethylamino: CN(C)CC(O)CC(=O)O | CN(C)C[CH]CC(=O)O + [OH] | 399
- bromo: O=C(O)CC(O)CBr | O=C(O)C[CH]CBr + [OH] | 395
- acetyl: CC(=O)CC(O)CC(=O)O | CC(=O)C[CH]CC(=O)O + [OH] | 411
- vinyl: C=CCC(O)CC(=O)O | C=CC[CH]CC(=O)O + [OH] | 411
- hydroxymethyl: O=C(O)CC(O)CCO | O=C(O)C[CH]CCO + [OH] | 404
- aminomethyl: NCCC(O)CC(=O)O | NCC[CH]CC(=O)O + [OH] | 413
- isopropyl: CC(C)CC(O)CC(=O)O | CC(C)C[CH]CC(=O)O + [OH] | 400
- H: CC(O)CC(=O)O | C[CH]CC(=O)O + [OH] | 409

- acetyl: CC(=O)c1ccc(C(C)C)[nH]1 | CC(=O)C1=CC=C(C(C)C)[N]1 + [H] | 399
- H: CC(C)c1ccc[nH]1 | CC(C)C1=CC=C[N]1 + [H] | 382
- hydroxymethyl: CC(C)c1ccc(CO)[nH]1 | CC(C)C1=CC=C(CO)[N]1 + [H] | 379
- 4-chlorophenyl: CC(C)c1ccc(-c2ccc(Cl)cc2)[nH]1 | CC(C)C1=CC=C(c2ccc(Cl)cc2)[N]1 + [H] | 357
- methylsulfonyl: CC(C)c1ccc(S(C)(=O)=O)[nH]1 | CC(C)C1=CC=C(S(C)(=O)=O)[N]1 + [H] | 397
- ethynyl: C#Cc1ccc(C(C)C)[nH]1 | C#CC1=CC=C(C(C)C)[N]1 + [H] | 375
- trifluoromethoxy: CC(C)c1ccc(OC(F)(F)F)[nH]1 | CC(C)C1=CC=C(OC(F)(F)F)[N]1 + [H] | 350
- dimethylamino: CC(C)c1ccc(N(C)C)[nH]1 | CC(C)C1=CC=C(N(C)C)[N]1 + [H] | 311
- chloro: CC(C)c1ccc(Cl)[nH]1 | CC(C)C1=CC=C(Cl)[N]1 + [H] | 361
- vinyl: C=Cc1ccc(C(C)C)[nH]1 | C=CC1=CC=C(C(C)C)[N]1 + [H] | 360
- amino: CC(C)c1ccc(N)[nH]1 | CC(C)C1=CC=C(N)[N]1 + [H] | 319
- silyl: CC(C)c1ccc([SiH3])[nH]1 | CC(C)C1=CC=C([SiH3])[N]1 + [H] | 393

- nitro: Nc1ccc(CC[N+](=O)[O-])cc1 | [CH2]c1ccc(N)cc1 + [CH2][N+](=O)[O-] | 328
- acetoxy: CC(=O)OCCc1ccc(N)cc1 | [CH2]OC(C)=O + [CH2]c1ccc(N)cc1 | 322
- hydroxy: Nc1ccc(CCO)cc1 | [CH2]c1ccc(N)cc1 + [CH2]O | 313
- H: CCc1ccc(N)cc1 | [CH3] + [CH2]c1ccc(N)cc1 | 319
- fluoro: Nc1ccc(CCF)cc1 | [CH2]c1ccc(N)cc1 + [CH2]F | 331
- methylsulfonyl: CS(=O)(=O)CCc1ccc(N)cc1 | [CH2]S(C)(=O)=O + [CH2]c1ccc(N)cc1 | 340
- amino: NCCc1ccc(N)cc1 | [CH2]N + [CH2]c1ccc(N)cc1 | 292